Heats of reaction, calculated (isolated molecules, 298.15 K, ±2 kJ/mol):

{"reaction": "COCN=CCl + ClCl (chlorine) -> ClC=NCOCCl + Cl (hydrogen chloride)", "heat_of_reaction_kj_per_mol": -134.7, "gibbs_energy_of_reaction_kj_per_mol": -131.6}
{"reaction": "COCN=CCl + [H][H] (hydrogen) -> COCNCCl", "heat_of_reaction_kj_per_mol": -101.1, "gibbs_energy_of_reaction_kj_per_mol": -65.2}
{"reaction": "CC(=N)OCS + ClCl (chlorine) -> CC(=N)OC(S)Cl + Cl (hydrogen chloride)", "heat_of_reaction_kj_per_mol": -109.3, "gibbs_energy_of_reaction_kj_per_mol": -107.4}
{"reaction": "CC(=N)OCS + C (methane) -> CC (ethane) + N=COCS", "heat_of_reaction_kj_per_mol": 37.7, "gibbs_energy_of_reaction_kj_per_mol": 35.7}